**Bond lengths and angles, calculated (isolated molecules, atoms numbered as in the SMILES, hydrogens last)**

**O=C(Nc1cccnc1)NC1CC[C@H]2CCC[C@@H]2CC1**

bond,length (Å)
O1=C2,1.216
C2-N3,1.383
N3-C4,1.399
C4:C5,1.393
C5:C6,1.389
C6:C7,1.387
C7:N8,1.336
N8:C9,1.328
C2-N10,1.371
N10-C11,1.462
C11-C12,1.533
C12-C13,1.526
C13-C14,1.521
C14-C15,1.528
C15-C16,1.524
C16-C17,1.534
C17-C18,1.550
C18-C19,1.525
C19-C20,1.533
C9:C4,1.399
C20-C11,1.532
C18-C14,1.542

angle,value (degrees)
O1-C2-N3,123.8
O1-C2-N10,123.1
N3-C2-N10,113.1
C2-N3-C4,126.6
N3-C4-C5,124.6
N3-C4-C9,117.3
C5-C4-C9,118.0
C4-C5-C6,117.7
C5-C6-C7,120.0
C6-C7-N8,122.8
C7-N8-C9,117.3
N8-C9-C4,124.3
C2-N10-C11,119.3
N10-C11-C12,109.9

**O=C(Nc1cccnc1)N[C@@H]1CC[C@@H]2CCC[C@@H]2CC1**

bond,length (Å)
O1=C2,1.218
C2-N3,1.376
N3-C4,1.398
C4:C5,1.393
C5:C6,1.389
C6:C7,1.387
C7:N8,1.337
N8:C9,1.327
C2-N10,1.373
N10-C11,1.458
C11-C12,1.527
C12-C13,1.530
C13-C14,1.524
C14-C15,1.539
C15-C16,1.524
C16-C17,1.523
C17-C18,1.537
C18-C19,1.523
C19-C20,1.528
C9:C4,1.399
C20-C11,1.532
C18-C14,1.562

angle,value (degrees)
O1-C2-N3,123.7
O1-C2-N10,121.8
N3-C2-N10,114.4
C2-N3-C4,127.3
N3-C4-C5,125.0
N3-C4-C9,116.9
C5-C4-C9,118.1
C4-C5-C6,117.6
C5-C6-C7,120.0
C6-C7-N8,122.8
C7-N8-C9,117.2
N8-C9-C4,124.4
C2-N10-C11,126.6
N10-C11-C12,108.3

**C#CN1CC[C@H](C(C)(C)C)C1**

bond,length (Å)
C1#C2,1.209
C2-N3,1.340
N3-C4,1.464
C4-C5,1.518
C5-C6,1.534
C6-C7,1.538
C7-C8,1.529
C7-C9,1.528
C7-C10,1.528
C6-C11,1.538
C11-N3,1.471

angle,value (degrees)
C1-C2-N3,179.7
C2-N3-C4,118.7
C2-N3-C11,118.5
C4-N3-C11,110.5
N3-C4-C5,102.0
C4-C5-C6,102.6
C5-C6-C7,116.8
C5-C6-C11,103.7
C7-C6-C11,115.2
C6-C7-C8,108.6
C6-C7-C9,112.6
C6-C7-C10,108.9
C8-C7-C9,109.1
C8-C7-C10,108.7

**CN(C)[C@H]1CC[C@H](NCO[C@H]2COC[C@H]2[Si](C)(C)C)O1**

bond,length (Å)
C1-N2,1.454
N2-C3,1.455
N2-C4,1.438
C4-C5,1.535
C5-C6,1.522
C6-C7,1.519
C7-N8,1.417
N8-C9,1.435
C9-O10,1.413
O10-C11,1.428
C11-C12,1.535
C12-O13,1.428
O13-C14,1.423
C14-C15,1.524
C15-Si16,1.883
Si16-C17,1.866
Si16-C18,1.872
Si16-C19,1.871
C7-O20,1.439
O20-C4,1.441
C15-C11,1.530

angle,value (degrees)
C1-N2-C3,109.5
C1-N2-C4,113.9
C3-N2-C4,111.7
N2-C4-C5,113.8
N2-C4-O20,113.4
C5-C4-O20,106.0
C4-C5-C6,104.0
C5-C6-C7,102.6
C6-C7-N8,113.6
C6-C7-O20,103.5
N8-C7-O20,113.3
C7-N8-C9,120.2
N8-C9-O10,117.7
C9-O10-C11,117.2